Calculated electron affinities of radicals (isolated molecules, 298.15 K, ±0.4 kcal/mol):

radical: anion; electron affinity (kcal/mol)
- C[C](O)S(C)=O: C[C-](O)S(C)=O; 24.8
- CSc1cc(C)nc(C[NH])c1: CSc1cc(C)nc(C[NH-])c1; 27.3
- [CH2]S(=O)C(C)O: [CH2-]S(=O)C(C)O; 49.7